# Computed conformers of O=[N+]([O-])CS(=O)(=O)c1cccc2ccccc12 (gas phase, atoms numbered as in the SMILES, hydrogens last, from a machine-learned potential, ±0.004 eV)

conformer,shape,relative energy (eV)
1,O1-N2-C4-S5 75°; N2-C4-S5-O6 173°; C4-S5-C8-C9 109°,0.000
2,O1-N2-C4-S5 -83°; N2-C4-S5-O6 -174°; C4-S5-C8-C9 -96°,0.034
3,O1-N2-C4-S5 -98°; N2-C4-S5-O6 30°; C4-S5-C8-C9 111°,0.097